## Enthalpies of isomers (computed, gas phase, 298.15 K)

### C7H15NO (±0.19 kcal/mol)

isomer,enthalpy above the lowest of these (kcal/mol)
NC[C@@H]1CC[C@@H](O)CC1,0.0
NC[C@@H]1CC[C@H](O)CC1,0.5

### C12H12N2S (±0.7 kcal/mol)

isomer,enthalpy above the lowest of these (kcal/mol)
Nc1cc(S)cc(Cc2ccccc2)n1,0.0
Cc1cc(Cc2ccccc2)nc(S)n1,3.1
CSc1nccc(Cc2ccccc2)n1,9.3
c1cnc2c3c(ccc2c1)NCCCS3,9.6
CSc1ncc(Cc2ccccc2)cn1,12.5
Cc1ncccc1CSc1cccnc1,15.2
c1cc2ccc3c(c2nn1)CCSCC3,28.6
C=C[C@H](S/C=C\C#N)c1ccc(N)cc1,40.5

### C9H20NOPS (±0.2 kcal/mol)

isomer,enthalpy above the lowest of these (kcal/mol)
CP(C)[C@]1(CCO)CCC[C@@H](S)N1,0.0
CP(C)[C@]1(CCO)CCC[C@H](S)N1,1.0

### C7H10O3 (±0.2 kcal/mol)

isomer,enthalpy above the lowest of these (kcal/mol)
O=CC/C=C/C(=O)CCO,0.0
O=CC/C=C\C(=O)CCO,0.4